Geometry and vibrations, computed (gas phase, Å, at the energy minimum)

**CC[N@]1C[C@@H]1c1ccc(Cl)cc1, C10H12ClN**

Harmonic vibrations (cm^-1): 34, 54, 108, 155, 179, 222, 249, 309, 326, 350, 417, 429, 465, 504, 550, 639, 654, 726, 752, 784, 816, 842, 854, 878, 964, 966, 983, 1005, 1035, 1055, 1088, 1119, 1123, 1128, 1136, 1175, 1191, 1201, 1225, 1302, 1312, 1322, 1338, 1387, 1402, 1417, 1443, 1496, 1502, 1510, 1518, 1537, 1617, 1647, 2992, 3044, 3069, 3113, 3122, 3129, 3144, 3178, 3196, 3206, 3212, 3214
Zero-point energy: 124.5 kcal/mol
Entropy at 298.15 K (vibrations below 60 cm^-1 counted as 60): 438.2 J/(mol K)
Rotational constants (GHz): 1.839, 0.410, 0.389

24
C10H12ClN
H -1.097 -0.067 3.395
H -2.320 1.042 -0.857
C 0.657 -1.651 0.351
H 1.150 -2.103 -0.500
H -2.577 0.210 -2.463
N -0.515 0.662 -2.007
C -0.871 -0.571 -1.268
H 1.978 -2.563 1.787
H -0.779 -1.447 -1.898
C 1.129 -1.915 1.630
C 0.158 1.721 -1.263
Cl 1.071 -1.648 4.317
C -0.440 -0.812 0.136
H -0.168 1.769 -0.217
H 1.959 0.615 -0.831
H -0.129 2.662 -1.735
C -0.607 -0.503 2.537
C 0.491 -1.330 2.716
H 1.982 1.476 -2.372
C -1.068 -0.252 1.249
H -1.935 0.379 1.122
C 1.661 1.535 -1.333
H 2.175 2.366 -0.853
C -1.904 0.424 -1.644

**[N-]=[N+]=C[C@H]1C[C@H](N)CO1, C5H9N3O**

Harmonic vibrations (cm^-1): 51, 57, 98, 200, 261, 292, 361, 398, 446, 506, 510, 545, 681, 745, 864, 876, 884, 959, 970, 1022, 1050, 1096, 1128, 1147, 1193, 1200, 1201, 1259, 1290, 1329, 1356, 1374, 1385, 1402, 1456, 1482, 1522, 1660, 2132, 3014, 3033, 3039, 3059, 3078, 3122, 3234, 3502, 3588
Zero-point energy: 93.0 kcal/mol
Entropy at 298.15 K (vibrations below 60 cm^-1 counted as 60): 392.6 J/(mol K)
Rotational constants (GHz): 3.975, 0.882, 0.841

18
C5H9N3O
O -0.148 -0.728 -1.200
H -0.003 1.832 -0.277
H -1.944 -1.449 -0.475
C 0.822 -0.154 -0.309
C -1.311 0.342 0.585
H 1.123 -0.907 0.424
H 0.529 1.271 1.321
C 0.062 0.967 0.386
N 3.048 -0.482 -1.147
H -2.124 -1.073 1.824
C -1.457 -0.495 -0.688
N 3.962 -1.158 -1.177
H -1.181 0.000 2.600
H -2.099 1.098 0.643
H -2.035 0.034 -1.447
N -1.266 -0.541 1.749
H 2.009 1.140 -1.744
C 2.013 0.302 -1.067

**[N-]=[N+]=C[C@H]1C[C@@H](N)CO1, C5H9N3O**

Harmonic vibrations (cm^-1): 39, 56, 155, 207, 287, 312, 386, 392, 424, 493, 553, 655, 703, 756, 820, 857, 902, 926, 966, 987, 1064, 1070, 1081, 1130, 1175, 1201, 1227, 1266, 1296, 1318, 1344, 1375, 1392, 1411, 1423, 1497, 1514, 1655, 2127, 3002, 3028, 3066, 3088, 3116, 3138, 3254, 3493, 3580
Zero-point energy: 93.2 kcal/mol
Entropy at 298.15 K (vibrations below 60 cm^-1 counted as 60): 385.2 J/(mol K)
Rotational constants (GHz): 2.654, 1.395, 1.131

18
C5H9N3O
H 0.960 1.529 0.742
H 1.441 1.974 -0.745
C -0.923 -0.777 0.154
N 1.596 1.295 -0.012
C -0.103 -0.265 -1.055
C 1.282 -0.994 0.704
H 2.024 -0.753 1.459
N -2.002 2.427 0.232
H -2.984 -0.383 1.034
N -2.087 1.302 0.386
H 1.399 -2.036 0.384
C -2.140 0.009 0.495
C 1.313 -0.053 -0.488
H 2.080 -0.332 -1.209
H -1.244 -1.807 -0.027
H -0.501 0.660 -1.470
H -0.105 -1.012 -1.847
O -0.008 -0.785 1.263

**CC[P@](C)N(C[Si](C)(C)CO)c1cc(F)c(C(C)C)c(O)c1OC, C17H31FNO3PSi**

Harmonic vibrations (cm^-1): 27, 30, 39, 43, 46, 51, 60, 71, 84, 94, 110, 114, 133, 140, 152, 158, 168, 174, 183, 188, 192, 197, 204, 208, 211, 218, 235, 238, 242, 249, 256, 274, 295, 296, 316, 341, 348, 371, 377, 403, 415, 433, 461, 493, 515, 558, 592, 607, 614, 661, 672, 682, 695, 697, 699, 709, 711, 718, 745, 753, 778, 786, 796, 825, 831, 854, 869, 878, 882, 890, 934, 938, 975, 997, 1023, 1028, 1035, 1044, 1055, 1070, 1138, 1147, 1172, 1176, 1192, 1196, 1204, 1230, 1237, 1257, 1261, 1267, 1282, 1284, 1287, 1290, 1295, 1316, 1357, 1364, 1379, 1387, 1401, 1408, 1414, 1421, 1455, 1456, 1457, 1460, 1467, 1468, 1470, 1472, 1480, 1489, 1490, 1495, 1500, 1504, 1508, 1510, 1512, 1522, 1528, 1542, 1629, 1677, 2975, 2979, 3021, 3022, 3023, 3025, 3026, 3031, 3036, 3037, 3038, 3064, 3080, 3082, 3108, 3109, 3110, 3110, 3112, 3113, 3113, 3115, 3116, 3118, 3124, 3130, 3130, 3151, 3223, 3729, 3836
Zero-point energy: 288.5 kcal/mol
Entropy at 298.15 K (vibrations below 60 cm^-1 counted as 60): 811.8 J/(mol K)
Rotational constants (GHz): 0.278, 0.144, 0.124

55
C17H31FNO3PSi
O -0.269 2.560 -2.755
C 0.265 0.388 2.712
Si -1.616 0.230 -2.282
C -0.751 -1.987 5.199
H 4.709 -0.329 -3.142
H -2.822 0.156 -0.114
H -0.668 0.138 5.071
H -0.299 -1.860 -1.846
C 0.327 -0.419 0.421
H 2.391 -2.875 -1.128
C 1.009 2.611 0.434
C 4.343 0.653 -2.844
C -1.044 -1.456 2.097
C -0.053 -0.797 -1.965
O 1.609 1.526 1.151
H 0.504 -0.742 -2.903
H 2.223 -2.208 -2.769
O 0.712 1.289 3.625
H -2.342 -1.266 -4.133
H -3.250 1.586 -1.064
H 0.189 3.040 1.013
C 2.858 0.614 -2.491
H -2.984 -0.441 5.653
C 0.728 0.495 1.400
C -2.425 0.936 -0.763
H 2.499 1.610 -2.225
H 3.810 -2.279 -1.982
H 4.528 1.337 -3.671
H 4.937 0.985 -1.992
C -2.664 -0.448 4.611
H -3.206 -1.239 4.096
H 1.791 3.354 0.301
C -0.586 -1.408 0.794
H -0.669 1.252 -4.337
H -0.940 -2.150 0.096
H -1.725 1.531 -0.178
F -1.930 -2.433 2.393
C -2.803 -0.858 -3.232
H -3.131 -1.697 -2.618
H -3.691 -0.301 -3.534
H -1.215 -2.838 4.702
H 0.644 2.282 -0.537
H 2.273 0.283 -3.354
C -1.154 -0.673 4.530
C -0.650 -0.592 3.108
H -2.060 2.165 -3.758
H -1.068 -1.988 6.242
C 2.745 -2.107 -1.817
H 0.329 -2.122 5.171
H 1.377 1.815 3.160
H -0.067 3.285 -3.350
N 0.826 -0.310 -0.896
C -1.147 1.652 -3.434
H -2.941 0.506 4.163
P 2.545 -0.456 -1.029

**NC(=O)[C@H]1CCC[C@H](C(N)=O)O1, C7H12N2O3**

Harmonic vibrations (cm^-1): 39, 51, 86, 127, 187, 226, 283, 294, 298, 313, 343, 408, 449, 494, 495, 541, 570, 588, 621, 659, 717, 733, 822, 862, 885, 916, 924, 981, 1031, 1072, 1088, 1090, 1112, 1117, 1151, 1196, 1236, 1292, 1307, 1324, 1357, 1369, 1376, 1389, 1393, 1406, 1420, 1476, 1490, 1505, 1602, 1611, 1768, 1771, 3018, 3037, 3043, 3052, 3067, 3098, 3118, 3126, 3605, 3606, 3747, 3749
Zero-point energy: 126.0 kcal/mol
Entropy at 298.15 K (vibrations below 60 cm^-1 counted as 60): 445.1 J/(mol K)
Rotational constants (GHz): 1.557, 0.677, 0.569

24
C7H12N2O3
H 1.958 -1.818 -3.067
C 0.602 0.597 1.828
H -0.207 0.035 2.302
H -2.090 -0.656 -1.344
C 0.014 1.735 1.005
N -2.613 -0.356 -0.543
H -0.294 -1.422 0.209
H 1.027 -0.391 -2.683
H 1.230 0.992 2.625
H -3.531 -0.719 -0.366
H 1.789 -1.194 1.449
H -0.645 2.359 1.604
C -2.136 0.623 0.259
H 2.254 0.214 0.492
N 1.399 -1.286 -2.427
O 1.781 -2.754 -0.741
O -0.039 0.268 -0.961
C 0.515 -0.815 -0.211
O -2.738 1.061 1.219
C 1.294 -1.718 -1.152
H 0.819 2.358 0.612
C -0.780 1.198 -0.173
C 1.404 -0.324 0.920
H -1.015 2.013 -0.860

**Clc1ccc(C2=CCC2)cc1, C10H9Cl**

Harmonic vibrations (cm^-1): 55, 68, 116, 180, 283, 284, 296, 412, 428, 456, 525, 528, 640, 712, 747, 768, 838, 849, 868, 894, 922, 952, 964, 981, 1033, 1041, 1069, 1098, 1118, 1121, 1181, 1194, 1210, 1222, 1274, 1303, 1316, 1340, 1434, 1472, 1493, 1527, 1610, 1638, 1666, 3053, 3058, 3100, 3113, 3185, 3185, 3194, 3212, 3213
Zero-point energy: 99.3 kcal/mol
Entropy at 298.15 K (vibrations below 60 cm^-1 counted as 60): 406.8 J/(mol K)
Rotational constants (GHz): 3.941, 0.418, 0.380

20
C10H9Cl
H -1.640 -2.996 -1.532
C 0.962 2.053 0.608
H -0.950 -0.667 -1.996
C -1.152 -2.405 -0.771
C 0.220 1.877 -1.344
H 0.587 -0.333 1.986
C -0.287 -2.221 1.480
H -0.111 -2.666 2.448
H 0.260 3.901 -0.454
H 0.385 2.367 1.477
C -0.761 -1.100 -1.023
H 1.849 3.338 -1.007
C 0.883 3.022 -0.614
H -0.164 1.781 -2.350
C 0.100 -0.913 1.213
C -0.911 -2.956 0.483
C -0.129 -0.334 -0.037
H 1.974 1.797 0.922
C 0.283 1.038 -0.291
Cl -1.399 -4.586 0.802